## Calculated electron affinities of radicals (gas phase, 298.15 K, from a machine-learned potential, ±1.8 kJ/mol)

radical: anion | electron affinity (kJ/mol)
- C[N]c1ccc[nH]1: C[N-]c1ccc[nH]1 | 95.1
- CNC1=CC=C[N]1: CNc1ccc[n-]1 | 140.7
- [O]NC(=O)NO: O=C(N[O-])NO | 198.0
- O=C([N]O)NO: O=C([N-]O)NO | 238.9
- CSc1cccc2c1[N]C(C(F)(F)F)=C2: CSc1cccc2cc(C(F)(F)F)[n-]c12 | 298.0